# Calculated proton affinities of SCCCCBr (gas phase, 298.15 K, ±0.4 kcal/mol)

ion formed	atom	proton affinity (kcal/mol)
[SH2+]CCCCBr	S	193.6